## Bonds broken and formed (calculated, gas phase, 298.15 K, bond dissociation enthalpies in kJ/mol, ±2 kJ/mol)

Fc1cnccc1S + chloromethane (CCl) → methane (C) + Fc1cncc(Cl)c1S: ΔH -16.1 kJ/mol
  broken: H-C in Fc1cnccc1S 475.8, C-Cl in chloromethane (CCl) 349.7
  formed: H-C in methane (C) 438.0, C-Cl in Fc1cncc(Cl)c1S 403.6

N#Cc1ccncc1-c1ccccc1 + ammonia (N) → Nc1ccncc1-c1ccccc1 + hydrogen cyanide (C#N): ΔH 22.7 kJ/mol
  broken: C-C in N#Cc1ccncc1-c1ccccc1 546.5, N-H in ammonia (N) 448.6
  formed: C-N in Nc1ccncc1-c1ccccc1 444.1, C-H in hydrogen cyanide (C#N) 528.3